Vibrations (computed, isolated molecules, harmonic)

CC(=O)c1ccc(-c2ccc(C#N)cc2)o1, C13H9NO2:

Harmonic vibrations (cm^-1): 28, 46, 70, 77, 121, 127, 141, 194, 208, 264, 296, 384, 404, 405, 459, 523, 538, 552, 555, 584, 638, 654, 657, 683, 740, 787, 817, 848, 860, 898, 935, 943, 978, 988, 992, 1037, 1040, 1045, 1085, 1127, 1139, 1200, 1225, 1250, 1303, 1310, 1318, 1338, 1389, 1402, 1447, 1472, 1481, 1522, 1574, 1604, 1631, 1661, 1744, 2280, 3050, 3122, 3171, 3198, 3205, 3215, 3220, 3263, 3279
Zero-point energy: 116.9 kcal/mol
Entropy at 298.15 K (vibrations below 60 cm^-1 counted as 60): 494.3 J/(mol K)
Rotational constants (GHz): 1.800, 0.223, 0.199

NS(=O)(=O)[C@@H]1CC[C@@]23CCC[C@H]2NC[C@H]13, C10H18N2O2S:

Harmonic vibrations (cm^-1): 37, 92, 99, 171, 178, 186, 212, 228, 258, 279, 323, 347, 416, 444, 466, 494, 522, 546, 562, 589, 605, 632, 647, 703, 715, 765, 792, 859, 863, 884, 896, 901, 923, 934, 951, 968, 988, 998, 1022, 1039, 1066, 1070, 1090, 1118, 1152, 1170, 1182, 1190, 1198, 1212, 1221, 1235, 1248, 1253, 1266, 1278, 1291, 1304, 1310, 1321, 1331, 1337, 1378, 1393, 1405, 1419, 1477, 1486, 1491, 1499, 1511, 1516, 1525, 1532, 1593, 2896, 2976, 3014, 3053, 3057, 3068, 3072, 3084, 3085, 3101, 3105, 3117, 3123, 3127, 3137, 3517, 3536, 3648
Zero-point energy: 180.6 kcal/mol
Entropy at 298.15 K (vibrations below 60 cm^-1 counted as 60): 471.0 J/(mol K)
Rotational constants (GHz): 1.054, 0.415, 0.376

NS(=O)(=O)[C@@H]1CC[C@]23CCC[C@@H]2NC[C@@H]13, C10H18N2O2S:

Harmonic vibrations (cm^-1): 51, 64, 100, 172, 181, 190, 218, 235, 270, 291, 300, 354, 420, 440, 456, 485, 510, 546, 570, 591, 606, 630, 649, 655, 735, 764, 788, 845, 857, 880, 912, 921, 932, 940, 953, 968, 986, 1004, 1029, 1037, 1050, 1070, 1087, 1124, 1162, 1168, 1176, 1190, 1201, 1214, 1218, 1232, 1244, 1256, 1261, 1274, 1295, 1303, 1307, 1314, 1326, 1336, 1377, 1382, 1399, 1421, 1486, 1490, 1492, 1502, 1514, 1516, 1527, 1535, 1594, 2883, 2994, 3012, 3056, 3059, 3061, 3074, 3076, 3083, 3100, 3107, 3110, 3127, 3128, 3135, 3518, 3540, 3652
Zero-point energy: 180.5 kcal/mol
Entropy at 298.15 K (vibrations below 60 cm^-1 counted as 60): 473.9 J/(mol K)
Rotational constants (GHz): 1.204, 0.363, 0.321

CN(CC(F)F)N=O, C3H6F2N2O:

Harmonic vibrations (cm^-1): 60, 85, 118, 172, 257, 311, 354, 407, 454, 501, 575, 690, 880, 933, 1055, 1073, 1120, 1154, 1160, 1233, 1334, 1349, 1393, 1408, 1443, 1454, 1454, 1495, 1511, 1530, 3049, 3082, 3122, 3135, 3152, 3166
Zero-point energy: 65.3 kcal/mol
Entropy at 298.15 K (vibrations below 60 cm^-1 counted as 60): 380.0 J/(mol K)
Rotational constants (GHz): 3.081, 1.463, 1.157

O=C(CS)Nc1cccc(Cc2ccccc2)c1, C15H15NOS:

Harmonic vibrations (cm^-1): 2, 18, 27, 44, 64, 78, 101, 183, 194, 216, 250, 286, 291, 312, 371, 410, 416, 445, 470, 485, 544, 563, 572, 628, 637, 668, 678, 707, 712, 754, 767, 794, 819, 821, 835, 860, 880, 917, 923, 933, 951, 988, 1000, 1005, 1011, 1013, 1019, 1023, 1050, 1099, 1111, 1172, 1186, 1188, 1199, 1203, 1212, 1231, 1257, 1268, 1275, 1323, 1340, 1348, 1353, 1367, 1446, 1458, 1481, 1491, 1530, 1533, 1590, 1632, 1642, 1654, 1661, 1747, 2702, 3035, 3078, 3080, 3147, 3156, 3170, 3171, 3177, 3185, 3195, 3196, 3206, 3256, 3560
Zero-point energy: 165.9 kcal/mol
Entropy at 298.15 K (vibrations below 60 cm^-1 counted as 60): 548.6 J/(mol K)
Rotational constants (GHz): 0.490, 0.215, 0.163

OB(O)[C@@H](O)[C@@H](O)CC1CC1, C6H13BO4:

Harmonic vibrations (cm^-1): 48, 62, 67, 113, 125, 160, 234, 277, 316, 329, 357, 386, 419, 450, 467, 518, 558, 615, 678, 709, 793, 809, 830, 839, 875, 923, 947, 990, 1024, 1046, 1064, 1074, 1082, 1095, 1112, 1145, 1161, 1207, 1209, 1226, 1257, 1275, 1310, 1320, 1349, 1385, 1416, 1444, 1457, 1464, 1473, 1483, 1518, 2998, 3016, 3028, 3079, 3137, 3147, 3151, 3226, 3242, 3800, 3803, 3822, 3853
Zero-point energy: 126.9 kcal/mol
Entropy at 298.15 K (vibrations below 60 cm^-1 counted as 60): 455.0 J/(mol K)
Rotational constants (GHz): 1.772, 0.602, 0.545